**Proton affinities, computed (gas phase, 298.15 K, machine-learned potential, ±2 kJ/mol)**

**O=[N+]([O-])CC(O)CS**

ion formed	atom	proton affinity (kJ/mol)
O=[N+]([O-])CC([OH2+])CS	O	797.5
O=[N+]([O-])CC(O)C[SH2+]	S	782.3

**O=[N+]([O-])CC(O)C[N+](=O)[O-]**

ion formed	atom	proton affinity (kJ/mol)
O=[N+]([O-])CC([OH2+])C[N+](=O)[O-]	O	782.5

**O=[N+]([O-])NCC(O)CF**

ion formed	atom	proton affinity (kJ/mol)
O=[N+]([O-])[NH2+]CC(O)CF	N	805.4

**O=[N+]([O-])OCC(O)CCl**

ion formed	atom	proton affinity (kJ/mol)
O=[N+]([O-])OCC([OH2+])CCl	O	779.8

**O=[N+]([O-])OCC(O)Cc1ccccc1**

ion formed	atom	proton affinity (kJ/mol)
O=[N+]([O-])OCC([OH2+])Cc1ccccc1	O	822.0

**OC(CBr)CBr**

ion formed	atom	proton affinity (kJ/mol)
[OH2+]C(CBr)CBr	O	780.3